## Conformers of CO[C@H](O[C@@H]([C@@H](Cl)c1[nH]nnc1C=O)S(N)(=O)=O)B(O)O (computed, isolated molecules, atoms numbered as in the SMILES, hydrogens last, machine-learned potential, ±0.004 eV)

conformer,shape,energy above the lowest (eV)
1,C1-O2-C3-O4 -72°; O2-C3-O4-C5 164°; C3-O4-C5-C6 146°; O4-C5-C6-Cl7 -72°; C5-C6-C8-N9 -46°; hydrogen bond N9-H···O4 2.17 Å; hydrogen bond O21-H···O2 2.23 Å,0.000
2,C1-O2-C3-O4 -159°; O2-C3-O4-C5 69°; C3-O4-C5-C6 91°; O4-C5-C6-Cl7 68°; C5-C6-C8-N9 -106°; hydrogen bond O20-H···O2 2.29 Å,0.212
3,C1-O2-C3-O4 -70°; O2-C3-O4-C5 173°; C3-O4-C5-C6 135°; O4-C5-C6-Cl7 48°; C5-C6-C8-N9 -94°,0.360